Bond dissociation enthalpies of COC(CC#N)=NCO, computed (gas phase, 298.15 K, machine-learned potential, ±0.5 kcal/mol)

bond  radicals formed                            bond dissociation enthalpy (kcal/mol)
C-O   methyl radical, [CH3] + N#CCC([O])=NCO     72.9
C-N   COC(=[N])CC#N + [CH2]O                     81.4
C-H   COC(CC#N)=N[CH]O + hydrogen atom, [H]      82.4
C-C   CO[C]=NCO + [CH2]C#N                       85.2
C-O   [CH2]N=C(CC#N)OC + hydroxyl radical, [OH]  86.4
C-H   COC([CH]C#N)=NCO + hydrogen atom, [H]      91.1
C-O   methoxy radical, C[O] + N#CC[C]=NCO        97.4
C-H   [CH2]OC(CC#N)=NCO + hydrogen atom, [H]     99.8
O-H   COC(CC#N)=NC[O] + hydrogen atom, [H]       104.3
C-C   [CH2]C(=NCO)OC + [C]#N                     111.2